A relaxed molecule, calculated positions (bohr). Atoms in the order of the SMILES, hydrogens last

9
CH5BS2
S 1.222 2.577 2.452
B 0.638 -0.481 1.146
C 0.557 -0.747 -1.791
S -2.851 -0.778 -2.394
H 0.874 1.999 4.888
H 0.233 -2.226 2.490
H 1.208 -2.585 -2.447
H 1.452 0.727 -2.903
H -3.334 1.513 -1.444

SMILES: SBCS